Computed geometry (isolated molecules, Å, at the energy minimum)

9
C2H2BrN3O
H -1.921 -1.388 -0.645
N -1.544 -0.924 0.161
C 1.311 0.889 0.129
N 0.434 0.176 0.894
H -1.611 -1.412 1.035
Br 2.797 1.727 0.847
C -0.411 -0.213 -0.018
O -0.126 0.190 -1.255
N 1.071 0.956 -1.149

Structure: Nc1nc(Br)no1

15
C4H6BrN3O
C -1.150 0.501 -0.541
C -1.118 -0.987 -0.213
H 1.297 -0.012 1.618
N 3.442 -1.370 -0.668
Br -2.953 1.200 -0.580
O 0.124 -1.200 0.474
H -0.736 0.704 -1.523
H -1.151 -1.612 -1.102
C -0.283 1.100 0.553
H -0.838 1.153 1.488
H 0.120 2.076 0.304
N 2.623 -0.608 -0.501
H -1.935 -1.259 0.454
N 1.770 0.285 -0.417
C 0.786 0.030 0.656

Structure: [N-]=[N+]=N[C@H]1C[C@H](Br)CO1

15
C4H8OS2
H -1.371 -0.100 -1.486
C 0.951 -1.264 -0.537
O -0.516 -1.206 1.324
H 1.670 -1.686 0.160
H -2.464 -0.683 -0.200
S 1.543 0.361 -1.109
C -1.583 -0.911 -0.790
H 0.896 -1.870 -1.443
H -0.235 1.383 1.476
C 0.470 2.117 1.100
H -1.762 -1.812 -1.379
H 0.731 2.813 1.896
C -0.405 -1.141 0.119
S 2.022 1.330 0.607
H 0.053 2.668 0.262

Structure: CSSCC(C)=O

43
C17H20N4O2
H 0.021 3.189 -3.446
H 0.375 -4.227 -1.505
C -1.160 3.050 -1.651
H 1.817 2.328 -2.103
H -1.458 2.268 -3.636
C -0.516 -1.816 1.500
H -2.440 0.200 1.996
H 3.120 0.415 0.580
H 0.983 -5.053 -0.078
H 1.735 -0.364 -1.008
H 0.652 4.009 -0.925
H -2.205 -0.620 3.578
C 0.183 1.161 -2.759
C 0.432 -0.693 3.521
C 2.838 1.132 -0.189
C 0.689 1.964 -0.385
C -0.191 0.906 0.305
N -2.644 -2.883 1.374
H 3.705 1.708 -0.507
H -1.928 2.392 -1.247
N 0.185 -2.645 0.764
H 1.618 -0.988 5.430
H 0.659 0.867 -3.695
C 1.063 -0.847 4.535
C 0.080 -4.681 -0.560
C -0.625 2.452 -2.958
H 1.034 1.065 1.904
H -0.505 3.621 0.346
N 0.197 0.615 1.571
C -0.586 -3.665 0.313
H -1.635 4.009 -1.863
O -1.153 0.368 -0.222
H -2.508 -4.615 0.250
C -0.071 3.263 -0.589
O 1.893 2.107 0.365
C -1.949 -3.770 0.630
H -0.581 -5.519 -0.769
C 1.236 1.476 -1.727
H -0.461 0.350 -2.425
C -0.334 -0.516 2.293
C -1.865 -1.902 1.782
N 2.216 0.475 -1.318
C -1.915 -0.587 2.531

Structure: C#C[C@]1(NC(=O)[C@]23CCCC[C@@H]2NCO3)Cc2ncc(C)nc21

22
C7H13ClSi
H -3.290 -0.341 0.602
H 0.105 2.032 -0.158
H -0.692 0.485 1.761
H -2.293 0.239 -1.501
H 0.474 -2.773 -0.762
C 1.009 0.430 -1.211
C 1.704 1.265 0.989
H -0.994 -1.958 -1.233
C -0.588 0.174 0.716
C -0.021 -1.800 -0.757
Si -2.273 0.512 -0.049
C 0.506 1.040 0.071
H 0.739 -1.454 1.218
H 2.113 0.325 1.350
H -0.950 -1.911 1.189
H -2.621 1.933 0.162
Cl 1.266 2.229 2.433
H 2.486 1.819 0.477
H 1.599 1.071 -1.857
C 0.770 -0.830 -1.581
C -0.199 -1.309 0.675
H 1.149 -1.177 -2.535

Structure: [SiH3][C@H]1CCC=C[C@@H]1CCl